# Reaction thermochemistry (calculated, isolated molecules, 298.15 K, machine-learned potential, ±2 kJ/mol)

reaction	heat of reaction (kJ/mol)
Cn1ncc(Cl)n1 + ClCl ⇌ Cn1nc(Cl)c(Cl)n1 + Cl	-106
Cn1ncc(Cl)n1 + ClCl ⇌ ClCn1ncc(Cl)n1 + Cl	-107
Cn1ncc(Cl)n1 + O[N+](=O)[O-] ⇌ Cn1nc(Cl)c([N+](=O)[O-])n1 + O	-87
Cn1nccn1 + ClCl ⇌ Cn1ncc(Cl)n1 + Cl	-109
Cn1nccn1 + O[N+](=O)[O-] ⇌ Cn1ncc([N+](=O)[O-])n1 + O	-101
Cn1nccn1 + ClCl ⇌ ClCn1nccn1 + Cl	-109
Cn1ncnc1C=O + C#N ⇌ Cn1ncnc1C(O)C#N	-43
Cn1ncnc1C=O + ClCl ⇌ Cn1nc(Cl)nc1C=O + Cl	-110
Cn1ncnc1C=O + CO ⇌ COC(O)c1ncnn1C	-46
Cn1ncnc1C=O + [H][H] ⇌ Cn1ncnc1CO	-71
Cn1ncnc1[N+](=O)[O-] + O[N+](=O)[O-] ⇌ Cn1nc([N+](=O)[O-])nc1[N+](=O)[O-] + O	-81
Cn1ncnc1[N+](=O)[O-] + ClCl ⇌ O=[N+]([O-])c1ncnn1CCl + Cl	-103
Cn1ncnc1[N+](=O)[O-] + 3 [H][H] ⇌ Cn1ncnc1N + 2 O	-507
Cn1ncnc1[N+](=O)[O-] + ClCl ⇌ Cn1nc(Cl)nc1[N+](=O)[O-] + Cl	-107
Cn1ncnn1 + O[N+](=O)[O-] ⇌ Cn1nnc([N+](=O)[O-])n1 + O	-78
Cn1ncnn1 + ClCl ⇌ ClCn1ncnn1 + Cl	-101
Cn1ncnn1 + ClCl ⇌ Cn1nnc(Cl)n1 + Cl	-105
Cn1nnc(C#N)n1 + O ⇌ Cn1nnc(C(N)=O)n1	-97
Cn1nnc(C#N)n1 + ClCl ⇌ N#Cc1nnn(CCl)n1 + Cl	-97
Cn1nnc(C#N)n1 + C ⇌ C#N + Cc1nnn(C)n1	-2